**Conformers (computed, gas phase, atoms numbered as in the SMILES, hydrogens last, from a machine-learned potential, ±0.1 kcal/mol)**

O=S(=O)(Nc1noc2ccccc12)c1ccc2[nH]cnc2c1

{"conformer": "1", "shape": "O1-S2-N4-C5 62°; S2-N4-C5-N6 119°; O1-S2-C14-C15 161°", "delta_e_kcal_per_mol": 0.00}
{"conformer": "2", "shape": "O1-S2-N4-C5 60°; S2-N4-C5-N6 119°; O1-S2-C14-C15 -27°", "delta_e_kcal_per_mol": 0.12}
{"conformer": "3", "shape": "O1-S2-N4-C5 13°; S2-N4-C5-N6 -134°; O1-S2-C14-C15 -172°", "delta_e_kcal_per_mol": 3.17}

CC[C@@H]1CCC[C@@H]2NCCC[C@@H](COc3cnccn3)[C@@H]2CC1

{"conformer": "1", "shape": "C1-C2-C3-C4 -58°; C11-C12-C13-O14 76°; C12-C13-O14-C15 -102°; C13-O14-C15-C16 176°", "delta_e_kcal_per_mol": 0.00}
{"conformer": "2", "shape": "C1-C2-C3-C4 -170°; C11-C12-C13-O14 -163°; C12-C13-O14-C15 76°; C13-O14-C15-C16 -178°", "delta_e_kcal_per_mol": 0.00}
{"conformer": "3", "shape": "C1-C2-C3-C4 -177°; C11-C12-C13-O14 176°; C12-C13-O14-C15 79°; C13-O14-C15-C16 -177°", "delta_e_kcal_per_mol": 0.04}
{"conformer": "4", "shape": "C1-C2-C3-C4 -176°; C11-C12-C13-O14 -65°; C12-C13-O14-C15 178°; C13-O14-C15-C16 180°", "delta_e_kcal_per_mol": 0.37}
{"conformer": "5", "shape": "C1-C2-C3-C4 -170°; C11-C12-C13-O14 -154°; C12-C13-O14-C15 -173°; C13-O14-C15-C16 178°", "delta_e_kcal_per_mol": 0.89}